A distorted molecule, calculated positions (nm) and forces (kJ/mol/nm, ±9). Atoms in the order of the SMILES, hydrogens last

C#CCCOC(=O)/C=C/CC

Energy above the relaxed shape: 39.9 kJ/mol

23
positions, forces
C -0.3426 0.4497 -0.0187 -1930 2366 -562
C -0.2724 0.3595 0.0116 787 -1125 170
C -0.1905 0.2469 0.0431 1708 -661 -547
C -0.1960 0.1388 -0.0653 212 839 -1058
O -0.1253 0.0182 -0.0302 -644 1200 -116
C 0.0061 0.0283 -0.0501 1163 -1160 216
O 0.0642 0.1229 -0.0964 -183 354 -37
C 0.0706 -0.0985 -0.0074 317 -1054 -88
C 0.2023 -0.1224 -0.0236 78 3556 -491
C 0.2809 -0.2380 0.0168 -943 -2077 -106
C 0.1943 -0.3570 0.0723 1144 1473 448
H -0.4099 0.5322 -0.0374 504 -535 29
H -0.2226 0.2029 0.1341 -233 -362 1002
H -0.0849 0.2781 0.0538 -470 -100 83
H -0.2975 0.1101 -0.0803 -662 -382 -42
H -0.1588 0.1821 -0.1622 -125 -593 931
H 0.0051 -0.1780 0.0305 180 494 -96
H 0.2619 -0.0301 -0.0637 -1003 -1722 567
H 0.3346 -0.2723 -0.0712 242 -112 -133
H 0.3558 -0.2100 0.0886 323 215 383
H 0.1442 -0.3224 0.1627 -26 -198 21
H 0.1211 -0.3894 0.0030 -669 -172 -746
H 0.2573 -0.4410 0.0959 232 -241 171